Computed positions (Å) and forces (eV/Å, ±0.009), distorted molecules. Atoms in the order of the SMILES, hydrogens last

**CC#C/C=C/c1cccc(CC#N)c1**

Energy above the relaxed shape: 2.23 eV

atom  x (Å)  y (Å)  z (Å)  Fx (eV/Å)  Fy (eV/Å)  Fz (eV/Å)
C1    -5.27  -2.85  -0.62  1.69       -2.74      -0.90
C2    -3.85  -2.54  -0.56  2.39       1.16       -0.55
C3    -2.67  -2.14  -0.62  -1.51      -0.49      0.81
C4    -1.27  -1.72  -0.51  -2.70      0.21       -0.64
C5    -0.94  -0.45  -0.15  -0.85      -4.07      -0.89
C6    0.38   -0.07  -0.11  1.64       5.46       2.21
C7    1.48   -0.70  -0.59  1.92       -4.03      -2.67
C8    2.79   -0.26  -0.56  0.30       1.06       -0.05
C9    3.04   1.05   0.00   5.22       -7.38      -4.01
C10   2.07   1.64   0.44   -10.16     8.12       6.11
C11   2.22   3.06   1.22   -0.79      -1.03      -1.23
C12   3.56   3.54   1.20   5.36       1.86       -0.59
N13   4.68   3.94   1.08   -4.02      -1.50      0.52
C14   0.65   1.23   0.48   1.87       -1.97      -1.36
H15   -5.48  -3.66  0.06   -0.01      -0.40      0.18
H16   -5.59  -3.21  -1.62  0.22       0.36       0.28
H17   -5.85  -2.09  -0.30  -1.68      2.59       0.67
H18   -0.61  -2.46  -0.90  0.79       -0.01      0.10
H19   -1.69  0.17   0.21   -1.28      1.27       0.51
H20   1.36   -1.68  -1.16  0.01       1.37       1.02
H21   3.62   -0.80  -1.02  -0.75      0.10       0.34
H22   4.02   1.36   0.07   1.97       0.99       0.12
H23   1.88   3.05   2.24   -0.15      -0.56      0.41
H24   1.62   3.85   0.76   -0.15      -0.32      -0.29
H25   -0.17  1.82   0.89   0.68       -0.04      -0.11

**CC(=O)NC[C@](O)(C#N)C(C)(C)C**

Energy above the relaxed shape: 0.51 eV

atom  x (Å)  y (Å)  z (Å)  Fx (eV/Å)  Fy (eV/Å)  Fz (eV/Å)
C1    -1.49  2.42   -3.20  -0.93      -1.18      1.78
C2    -1.17  1.17   -2.37  -0.05      1.60       -1.46
O3    -1.95  0.24   -2.34  -0.24      -0.74      0.38
N4    0.03   1.19   -1.76  -0.88      -2.11      0.09
C5    0.50   0.06   -1.00  -2.05      -0.48      0.19
C6    -0.25  -0.10  0.36   1.08       0.29       -0.09
O7    -1.54  -0.70  0.18   1.45       0.44       1.19
C8    -0.32  1.30   0.91   -1.27      1.83       1.20
N9    -0.47  2.39   1.37   0.59       -2.49      -1.15
C10   0.61   -0.97  1.38   -2.30      -0.86      -0.12
C11   0.82   -2.36  0.73   1.25       1.79       -0.77
C12   1.93   -0.32  1.78   -1.08      0.84       -0.50
C13   -0.31  -1.17  2.62   2.37       -0.15      0.48
H14   -0.65  3.03   -3.35  1.43       0.98       -0.46
H15   -1.97  2.14   -4.10  -0.23      -0.31      -0.83
H16   -2.21  2.99   -2.62  -0.16      0.14       0.09
H17   0.54   2.01   -1.75  1.06       1.80       -0.03
H18   1.54   0.17   -0.86  1.29       0.11       0.29
H19   0.29   -0.85  -1.54  0.16       0.01       -0.19
H20   -1.83  -0.46  -0.71  -0.25      0.19       -0.74
H21   1.53   -2.29  -0.11  -0.43      -0.14      0.39
H22   1.26   -2.99  1.45   0.55       -0.91      0.92
H23   -0.09  -2.79  0.40   -0.96      -0.32      -0.33
H24   2.41   -0.92  2.50   0.53       -0.78      0.88
H25   1.75   0.67   2.21   0.14       -0.14      -0.14
H26   2.58   -0.24  0.93   0.40       0.18       -0.36
H27   -1.22  -1.67  2.41   -0.65      -0.27      -0.34
H28   -0.49  -0.22  3.09   -0.27      0.29       0.15
H29   0.28   -1.78  3.36   -0.55      0.40       -0.51

**O=C(C[C@H]1CO1)/N=C/c1ccc(C(F)(F)F)cc1**

Energy above the relaxed shape: 7.63 eV

atom  x (Å)  y (Å)  z (Å)  Fx (eV/Å)  Fy (eV/Å)  Fz (eV/Å)
O1    2.53   0.38   2.77   2.60       7.94       11.50
C2    2.38   -0.21  1.88   -2.60      -10.74     -11.14
C3    2.95   -1.92  1.71   -0.09      3.95       2.05
C4    1.94   -2.78  1.06   0.92       1.88       5.22
C5    1.58   -3.92  1.78   -3.49      -2.38      -2.47
O6    0.68   -2.82  1.92   1.12       0.12       -0.81
N7    1.59   0.11   0.74   -2.65      0.47       -0.25
C8    0.32   0.43   1.00   4.17       -1.12      -5.23
C9    -0.64  0.80   -0.04  3.77       1.17       -2.62
C10   -1.82  1.46   0.29   0.61       -2.63      4.23
C11   -2.63  1.97   -0.58  6.94       -1.25      -5.31
C12   -2.08  2.13   -1.96  -12.18     1.82       7.11
C13   -3.05  2.42   -2.94  3.41       1.98       -5.51
F14   -3.24  1.57   -3.97  1.04       -1.32      0.13
F15   -2.64  3.58   -3.49  5.00       2.23       -3.09
F16   -4.12  2.89   -2.72  -10.99     -0.12      5.60
C17   -1.06  1.61   -2.27  14.19      -7.02      -3.75
C18   -0.13  1.01   -1.35  -3.70      0.57       2.02
H19   3.32   -2.11  2.77   -1.14      -0.34      -1.30
H20   3.84   -1.71  1.19   1.04       -0.27      -1.25
H21   1.76   -2.62  0.11   -0.94      0.42       -4.56
H22   2.07   -4.20  2.60   1.99       -0.78      3.08
H23   1.13   -4.76  1.25   0.22       0.28       0.15
H24   0.03   0.58   1.92   -1.66      0.35       5.52
H25   -2.03  1.31   1.37   -0.56      0.53       -0.57
H26   -3.41  2.44   -0.48  -8.02      4.19       1.94
H27   -0.69  1.37   -3.26  -0.54      0.91       -0.44
H28   0.84   0.81   -1.68  1.54       -0.84      -0.25

**CO/C=C(/OC(F)(F)F)C1CC1**

Energy above the relaxed shape: 2.20 eV

atom  x (Å)  y (Å)  z (Å)  Fx (eV/Å)  Fy (eV/Å)  Fz (eV/Å)
C1    0.08   3.40   -0.08  0.82       -0.54      2.57
O2    -0.27  2.09   -0.53  -0.32      0.95       1.05
C3    -0.42  1.22   0.54   1.94       -3.60      -9.47
C4    -0.26  -0.07  0.13   -1.17      -1.41      2.88
O5    -0.48  -1.09  1.15   0.38       0.25       0.38
C6    0.51   -1.25  2.10   0.55       2.00       -4.47
F7    1.72   -1.37  1.48   -0.36      -0.38      0.42
F8    0.27   -2.29  2.76   -0.44      -2.06      1.80
F9    0.63   -0.18  2.83   -0.06      0.86       1.52
C10   -0.24  -0.72  -1.17  3.23       4.22       -2.58
C11   -0.92  -1.90  -1.61  -2.24      -1.85      0.18
C12   0.56   -2.02  -1.53  -6.36      0.74       10.15
H13   0.05   4.11   -0.85  0.19       0.37       -1.30
H14   1.12   3.37   0.43   -1.52      0.15       -0.87
H15   -0.65  3.76   0.67   0.46       -0.36      -0.26
H16   -0.56  1.50   1.43   -0.98      2.32       6.48
H17   0.00   0.11   -1.91  -0.71      -1.27      0.63
H18   -1.40  -1.97  -2.59  0.14       0.34       0.41
H19   -1.53  -2.30  -0.78  0.52       -0.39      -0.77
H20   1.06   -2.03  -2.29  5.61       0.02       -8.39
H21   0.90   -2.47  -0.61  0.34       -0.36      -0.38

**Nc1ccc(C[C@H](Br)CO)cc1**

Energy above the relaxed shape: 1.75 eV

atom  x (Å)  y (Å)  z (Å)  Fx (eV/Å)  Fy (eV/Å)  Fz (eV/Å)
N1    -3.45  1.08   1.76   0.22       -2.96      -0.19
C2    -2.39  0.90   0.91   1.99       -1.91      -1.21
C3    -1.43  1.87   0.59   -4.38      2.56       3.29
C4    -0.34  1.63   -0.17  -0.34      1.82       1.21
C5    -0.06  0.42   -0.58  0.22       -6.44      -2.42
C6    1.20   0.06   -1.36  -0.32      3.26       -2.53
C7    2.37   -0.16  -0.48  -1.55      -5.05      -2.79
Br8   3.97   -0.33  -1.56  0.36       -0.14      -0.26
C9    2.17   -1.51  0.27   2.47       2.74       2.97
O10   1.95   -2.65  -0.38  1.95       -1.27      -3.08
C11   -1.01  -0.69  -0.37  0.45       4.28       1.56
C12   -2.11  -0.42  0.41   -0.76      -0.17      0.09
H13   -4.19  0.40   1.59   0.27       0.62       0.25
H14   -3.74  1.98   1.84   -1.22      2.88       0.36
H15   -1.69  2.91   1.10   1.07       -1.87      -1.43
H16   0.29   2.43   -0.26  1.70       1.57       -0.67
H17   1.05   -0.76  -2.08  -0.06      0.06       0.58
H18   1.41   0.99   -2.06  -0.24      -1.64      1.23
H19   2.59   0.57   0.14   0.75       3.38       3.05
H20   3.07   -1.52  0.94   -0.30      -0.52      -0.44
H21   1.40   -1.39  0.99   -1.29      0.43       0.50
H22   2.77   -2.70  -0.97  -1.78      -0.49      0.84
H23   -0.81  -1.64  -0.70  0.52       -1.84      -0.77
H24   -2.78  -1.26  0.66   0.28       0.72       -0.13

**C=CC/C=C/[C@H]1C[C@H]1CCO**

Energy above the relaxed shape: 8.17 eV

atom  x (Å)  y (Å)  z (Å)  Fx (eV/Å)  Fy (eV/Å)  Fz (eV/Å)
C1    0.67   -2.78  1.46   2.76       -4.26      0.63
C2    1.13   -1.91  2.32   5.23       -7.41      3.71
C3    0.79   -0.72  2.74   -2.82      9.22       -5.84
C4    -0.40  -0.17  1.63   -1.82      -14.84     15.69
C5    -0.35  0.78   0.97   3.11       10.86      -11.87
C6    -1.40  1.03   -0.05  1.44       3.36       4.06
C7    -1.47  2.60   -0.58  -2.92      -1.28      0.28
C8    -1.20  1.37   -1.35  0.63       0.73       -7.52
C9    0.13   1.35   -2.07  -2.00      -6.10      -0.71
C10   0.45   -0.30  -2.20  -0.29      5.78       -9.94
O11   1.75   -0.42  -2.85  -1.69      8.32       1.93
H12   1.12   -3.88  1.46   -1.05      2.63       -0.08
H13   -0.04  -2.57  0.76   -1.98      0.64       -1.85
H14   1.95   -2.26  3.26   -1.76      -0.14      -3.02
H15   0.39   -0.61  3.66   -0.94      0.34       3.13
H16   1.54   0.05   2.45   0.12       -0.42      1.09
H17   -1.39  -0.81  2.20   2.09       2.05       -2.74
H18   0.79   1.13   0.63   -2.92      -0.21      1.05
H19   -2.35  0.67   0.09   -1.93      -1.09      1.13
H20   -0.63  3.23   -0.37  0.08       0.10       0.23
H21   -2.52  3.02   -0.65  1.50       -0.27      0.28
H22   -1.98  0.89   -2.05  0.89       1.27       0.96
H23   0.89   1.69   -1.56  3.61       1.95       3.10
H24   0.27   1.75   -3.04  -0.87      0.45       -1.11
H25   0.55   -0.74  -1.37  -0.64      -3.44      5.98
H26   -0.27  -0.55  -3.12  0.71       -0.46      2.89
H27   1.94   -1.24  -3.02  1.48       -7.77      -1.46